Conformers, computed (gas phase, atoms numbered as in the SMILES, hydrogens last, machine-learned potential, ±0.4 kJ/mol):

CC(C)c1nccnc1C[C@H]1CC[C@H]2CCCO[C@H]2C1

conformer,shape,relative energy (kJ/mol)
1,C1-C2-C4-N5 60°; N8-C9-C10-C11 102°; C9-C10-C11-C12 178°; C10 on C11 equatorial; C15 on C14 axial; O18 on C19 equatorial; C13 on C14 equatorial; C20 on C19 axial,0.00
2,C1-C2-C4-N5 39°; N8-C9-C10-C11 -76°; C9-C10-C11-C12 171°; C10 on C11 equatorial; C15 on C14 axial; O18 on C19 equatorial; C13 on C14 equatorial; C20 on C19 axial,0.75
3,C1-C2-C4-N5 43°; N8-C9-C10-C11 15°; C9-C10-C11-C12 69°; C10 on C11 equatorial; C15 on C14 axial; O18 on C19 equatorial; C13 on C14 equatorial; C20 on C19 axial,4.67
4,C1-C2-C4-N5 -114°; N8-C9-C10-C11 53°; C9-C10-C11-C12 61°; C10 on C11 equatorial; C15 on C14 axial; O18 on C19 equatorial; C13 on C14 equatorial; C20 on C19 axial,12.69
5,C1-C2-C4-N5 62°; N8-C9-C10-C11 -102°; C9-C10-C11-C12 59°,15.54

CC(C)c1nccnc1C[C@H]1CC[C@@H]2CCCO[C@@H]2C1

conformer,shape,relative energy (kJ/mol)
1,C1-C2-C4-N5 60°; N8-C9-C10-C11 -103°; C9-C10-C11-C12 64°; C10 on C11 equatorial; C15 on C14 equatorial; O18 on C19 axial; C13 on C14 axial; C20 on C19 equatorial,0.00
2,C1-C2-C4-N5 82°; N8-C9-C10-C11 77°; C9-C10-C11-C12 67°; C10 on C11 equatorial; C15 on C14 equatorial; O18 on C19 axial; C13 on C14 axial; C20 on C19 equatorial,3.54
3,C1-C2-C4-N5 35°; N8-C9-C10-C11 -76°; C9-C10-C11-C12 169°; C10 on C11 equatorial; C15 on C14 equatorial; O18 on C19 axial; C13 on C14 axial; C20 on C19 equatorial,3.85
4,C1-C2-C4-N5 51°; N8-C9-C10-C11 -85°; C9-C10-C11-C12 -61°; C10 on C11 equatorial; C15 on C14 equatorial; O18 on C19 axial; C13 on C14 axial; C20 on C19 equatorial,6.61
5,C1-C2-C4-N5 40°; N8-C9-C10-C11 -7°; C9-C10-C11-C12 166°; C10 on C11 equatorial; C15 on C14 equatorial; O18 on C19 axial; C13 on C14 axial; C20 on C19 equatorial,10.43

CC(C)c1nccnc1Oc1cc[nH]n1

conformer,shape,relative energy (kJ/mol)
1,C1-C2-C4-N5 -101°; N8-C9-O10-C11 2°; C9-O10-C11-C12 -54°,0.00
2,C1-C2-C4-N5 100°; N8-C9-O10-C11 -1°; C9-O10-C11-C12 -48°,0.40
3,C1-C2-C4-N5 -115°; N8-C9-O10-C11 1°; C9-O10-C11-C12 -46°,4.15
4,C1-C2-C4-N5 62°; N8-C9-O10-C11 -98°; C9-O10-C11-C12 179°,4.64
5,C1-C2-C4-N5 -72°; N8-C9-O10-C11 -67°; C9-O10-C11-C12 153°,6.48

CC(C)c1ncn(C(=O)[C@H](O)[C@H](Br)c2ccc3scnc3c2)n1

conformer,shape,relative energy (kJ/mol)
1,C1-C2-C4-N5 175°; C6-N7-C8-O9 -1°; N7-C8-C10-O11 29°; C8-C10-O11-H33 -43°; C8-C10-C12-Br13 -170°; hydrogen bond O11-H···N23 1.86 Å,0.00
2,C1-C2-C4-N5 -56°; C6-N7-C8-O9 -2°; N7-C8-C10-O11 32°; C8-C10-O11-H33 -45°; C8-C10-C12-Br13 -165°; hydrogen bond O11-H···N23 1.89 Å,1.74
3,C1-C2-C4-N5 -68°; C6-N7-C8-O9 8°; N7-C8-C10-O11 -146°; C8-C10-O11-H33 -48°; C8-C10-C12-Br13 66°,3.34
4,C1-C2-C4-N5 173°; C6-N7-C8-O9 6°; N7-C8-C10-O11 -171°; C8-C10-O11-H33 -15°; C8-C10-C12-Br13 179°; hydrogen bond O11-H···O9 2.04 Å,5.64